One bond to hydrogen stretched or pressed, calculated positions (bohr) and forces (hartree/bohr, ±0.00018). Atoms in the order of the SMILES, hydrogens last

molecule	bond	relaxed length (bohr)	length (bohr)	force on H, away from its neighbour (hartree/bohr)	energy above the relaxed shape (hartree)
CN(C)[C@H]1C(=O)NC(=O)[C@@H]1[S@](C)=O	C3–H18	2.059	2.469	-0.0767	0.0194
C#CC/C(CC1CC1)=N\C	C8–H20	2.042	1.798	0.1293	0.0140
C#C[C@@H]1CC[C@@H](c2ccncc2)CC1	C5–H20	2.069	2.276	-0.0498	0.0058
CC(=O)CC(=N)CN	C4–H12	2.055	2.671	-0.0887	0.0370
COCNC(=O)[C@H](N)C1CCC1	N4–H18	1.904	2.475	-0.1071	0.0417
CC(=O)C[C@H](Cl)C1CC1	C4–H13	2.059	2.677	-0.0872	0.0364
C/C=N/C(=O)CC(C)=O	C8–H18	2.050	1.804	0.1268	0.0137

CN(C)[C@H]1C(=O)NC(=O)[C@@H]1[S@](C)=O

{"atoms": ["C", "N", "C", "C", "C", "O", "N", "C", "O", "C", "S", "C", "O", "H", "H", "H", "H", "H", "H", "H", "H", "H", "H", "H", "H"],
 "positions": [[1.412, 0.366, -4.284], [2.478, 1.232, -1.9], [3.734, 3.665, -2.227], [0.649, 1.274, 0.143], [-1.842, 2.605, -0.525], [-2.118, 4.776, -1.148], [-3.745, 0.814, -0.425], [-2.965, -1.571, 0.269], [-4.283, -3.43, 0.311], [-0.186, -1.384, 0.945], [0.267, -1.619, 4.363], [-0.95, -4.739, 4.845], [-1.552, 0.179, 5.498], [2.935, 0.148, -5.648], [0.019, 1.686, -5.072], [0.512, -1.472, -4.046], [4.563, 4.249, -0.437], [5.553, 3.389, -3.874], [2.453, 5.151, -2.882], [1.486, 2.301, 1.724], [-5.557, 1.205, -0.864], [0.922, -2.876, 0.064], [-2.908, -4.828, 4.24], [0.208, -6.08, 3.798], [-0.78, -5.087, 6.864]],
 "forces": [[-0.0003, -0.0009, -0.0002], [0.0037, 0.0019, -0.0045], [0.0474, -0.0101, -0.0425], [-0.0001, 0.0006, 0.0012], [-0.0001, 0.001, -0.0005], [0.0003, -0.0008, 0.0002], [0.0002, -0.0002, 0.0003], [-0.0002, -0.0003, -0.0004], [0.0001, 0.0002, 0.0001], [0.0002, 0.0, 0.0001], [0.0004, -0.0002, 0.0001], [0.0003, -0.0002, 0.0002], [-0.0003, 0.0001, 0.0], [0.0, 0.0003, 0.0003], [0.0001, 0.0002, -0.0001], [-0.0002, 0.0001, 0.0003], [0.0026, -0.0007, -0.0021], [-0.0565, 0.009, 0.0511], [0.0027, -0.0005, -0.0034], [0.0001, 0.0001, 0.0001], [-0.0002, 0.0001, 0.0], [0.0, 0.0, -0.0001], [-0.0002, 0.0, -0.0001], [-0.0001, 0.0001, 0.0], [0.0, 0.0001, -0.0002]]}

C#CC/C(CC1CC1)=N\C

{"atoms": ["C", "C", "C", "C", "C", "C", "C", "C", "N", "C", "H", "H", "H", "H", "H", "H", "H", "H", "H", "H", "H", "H", "H"],
 "positions": [[5.449, -3.101, -1.418], [3.215, -2.868, -1.047], [0.505, -2.517, -0.639], [-0.368, 0.02, -1.683], [-0.062, 2.264, 0.036], [-1.661, 2.099, 2.393], [-1.03, 3.766, 4.598], [-0.597, 0.962, 4.773], [-1.301, 0.356, -3.87], [-1.539, -1.803, -5.561], [7.416, -3.324, -1.745], [-0.53, -4.06, -1.523], [0.11, -2.577, 1.382], [-0.549, 3.942, -1.053], [1.927, 2.414, 0.593], [-3.653, 1.784, 2.058], [0.613, 4.964, 4.416], [-2.568, 4.568, 5.67], [-1.841, -0.125, 5.969], [1.106, 0.387, 4.727], [0.175, -2.947, -5.636], [-3.109, -3.01, -4.983], [-1.944, -1.111, -7.451]],
 "forces": [[0.0011, -0.0001, -0.0002], [-0.0008, 0.0, 0.0], [0.0, 0.0, 0.0004], [0.0004, -0.0003, 0.0003], [0.0003, 0.0001, 0.0003], [-0.0013, 0.0009, 0.0004], [-0.001, 0.0001, -0.0003], [-0.1191, 0.0396, 0.004], [-0.0003, 0.0004, -0.0003], [-0.0005, 0.0002, -0.0003], [-0.0003, 0.0001, 0.0001], [0.0001, 0.0001, 0.0003], [-0.0001, -0.0002, -0.0004], [0.0002, -0.0002, 0.0002], [-0.0001, 0.0, -0.0003], [-0.0003, 0.0002, -0.0002], [0.0, -0.0003, 0.0002], [0.0002, 0.0, -0.0002], [-0.0015, 0.0008, -0.0002], [0.1226, -0.0409, -0.0037], [0.0003, -0.0002, 0.0], [0.0, -0.0001, -0.0001], [0.0001, -0.0001, 0.0002]]}

C#C[C@@H]1CC[C@@H](c2ccncc2)CC1

{"atoms": ["C", "C", "C", "C", "C", "C", "C", "C", "C", "N", "C", "C", "C", "C", "H", "H", "H", "H", "H", "H", "H", "H", "H", "H", "H", "H", "H", "H", "H"],
 "positions": [[-0.498, -7.949, -5.455], [0.045, -6.215, -4.08], [0.626, -4.081, -2.424], [-1.134, -4.042, -0.122], [-0.556, -1.804, 1.592], [-0.743, 0.698, 0.151], [-0.244, 2.935, 1.834], [-2.078, 4.771, 2.249], [-1.541, 6.814, 3.813], [0.669, 7.147, 4.978], [2.427, 5.377, 4.578], [2.069, 3.274, 3.051], [1.028, 0.657, -2.137], [0.458, -1.573, -3.865], [-0.962, -9.482, -6.664], [2.567, -4.302, -1.745], [-0.956, -5.815, 0.916], [-3.085, -3.929, -0.791], [-1.846, -1.784, 3.2], [1.547, -2.017, 2.437], [-2.682, 0.872, -0.556], [-3.914, 4.622, 1.361], [-2.957, 8.254, 4.144], [4.214, 5.661, 5.531], [3.591, 1.927, 2.825], [2.981, 0.536, -1.473], [0.861, 2.429, -3.18], [1.757, -1.602, -5.462], [-1.451, -1.39, -4.639]],
 "forces": [[-0.0001, -0.0004, -0.0003], [0.0, 0.0002, 0.0003], [-0.0006, 0.0, -0.0004], [0.0023, -0.0011, 0.001], [0.0407, -0.004, 0.0155], [0.0019, -0.0002, 0.0009], [0.0003, -0.0002, 0.0002], [-0.0001, 0.0003, 0.0], [0.0004, 0.0, 0.0001], [-0.0001, -0.0004, -0.0001], [-0.0008, 0.0003, -0.0003], [0.0004, -0.0001, -0.0001], [-0.0002, 0.0008, -0.0004], [-0.0007, 0.0, -0.0001], [0.0001, 0.0002, 0.0002], [0.0002, -0.0001, 0.0003], [-0.0001, 0.0006, -0.0003], [0.0, 0.0005, 0.0001], [0.0018, -0.0002, 0.0009], [-0.0461, 0.0045, -0.0183], [0.0001, -0.0005, 0.0002], [0.0, 0.0, 0.0001], [0.0, 0.0, 0.0], [0.0004, 0.0, 0.0002], [-0.0004, 0.0003, 0.0], [0.0002, 0.0, 0.0002], [0.0, -0.0004, 0.0002], [0.0, 0.0, 0.0], [0.0005, -0.0001, 0.0001]]}

CC(=O)CC(=N)CN

{"atoms": ["C", "C", "O", "C", "C", "N", "C", "N", "H", "H", "H", "H", "H", "H", "H", "H", "H", "H"],
 "positions": [[0.254, -0.156, -4.995], [1.209, 1.249, -2.722], [3.436, 1.567, -2.294], [-0.795, 2.165, -0.875], [-1.219, 0.07, 1.015], [-2.879, -1.607, 0.58], [0.521, 0.103, 3.283], [0.315, -2.219, 4.74], [1.816, -1.039, -5.992], [-1.136, -1.554, -4.404], [-0.707, 1.17, -6.246], [-3.094, 2.667, -2.139], [-0.088, 3.859, 0.057], [-2.847, -2.876, 2.039], [2.43, 0.525, 2.61], [-0.042, 1.694, 4.471], [1.464, -3.568, 4.029], [0.834, -1.934, 6.552]],
 "forces": [[0.0017, -0.0005, -0.0006], [-0.0053, -0.0005, -0.0054], [-0.0009, 0.0011, 0.0021], [-0.0619, 0.0141, -0.0335], [-0.0064, 0.0009, -0.0046], [-0.0002, -0.0013, 0.0015], [0.0007, 0.0006, 0.0007], [-0.0002, 0.0002, -0.0003], [-0.0002, 0.0, 0.0002], [-0.0003, 0.0, 0.0002], [-0.0002, 0.0002, 0.0002], [0.0764, -0.0164, 0.042], [-0.004, 0.0015, -0.0021], [0.0003, -0.0001, -0.0003], [0.0005, 0.0001, 0.0], [0.0, -0.0001, -0.0001], [0.0, 0.0, 0.0], [0.0001, 0.0001, -0.0002]]}

COCNC(=O)[C@H](N)C1CCC1

{"atoms": ["C", "O", "C", "N", "C", "O", "C", "N", "C", "C", "C", "C", "H", "H", "H", "H", "H", "H", "H", "H", "H", "H", "H", "H", "H", "H", "H", "H"],
 "positions": [[0.432, 6.379, -0.091], [-0.235, 6.543, 2.494], [-2.224, 4.908, 3.139], [-1.543, 2.283, 3.014], [-2.178, 0.779, 1.042], [-3.463, 1.467, -0.743], [-1.193, -1.94, 1.222], [0.77, -2.156, 3.155], [-0.477, -2.841, -1.414], [0.728, -5.47, -1.782], [2.323, -4.314, -3.937], [1.831, -1.682, -2.772], [1.229, 4.529, -0.548], [1.848, 7.826, -0.429], [-1.207, 6.7, -1.302], [-3.836, 5.178, 1.881], [-2.73, 5.39, 5.07], [-0.099, 1.253, 4.74], [-2.805, -3.058, 1.874], [2.475, -1.664, 2.433], [0.924, -3.964, 3.746], [-2.126, -2.643, -2.627], [1.929, -5.972, -0.184], [-0.513, -7.051, -2.217], [4.274, -4.934, -4.129], [1.371, -4.508, -5.751], [3.337, -1.18, -1.452], [1.49, -0.094, -4.03]],
 "forces": [[0.0006, -0.0004, 0.0002], [-0.0002, 0.0003, -0.0001], [0.0018, -0.0002, 0.0022], [0.0548, -0.037, 0.0685], [0.0066, -0.0003, 0.0104], [-0.0021, 0.0008, -0.0029], [-0.0015, 0.0007, 0.0004], [0.0023, -0.0003, 0.0011], [0.0006, -0.0003, 0.0006], [-0.0001, 0.0002, -0.0004], [0.0003, -0.0003, -0.0002], [0.0002, 0.0002, 0.0], [-0.0004, 0.0003, 0.0], [-0.0001, 0.0, 0.0], [-0.0002, 0.0001, 0.0], [-0.0001, -0.0003, -0.0007], [-0.0001, 0.0, -0.0004], [-0.0621, 0.0371, -0.0795], [0.0004, 0.0, 0.0], [-0.0005, -0.0003, 0.0], [0.0001, -0.0003, 0.0003], [-0.0003, 0.0002, 0.0001], [0.0002, -0.0003, 0.0002], [0.0001, 0.0001, 0.0], [-0.0003, 0.0001, 0.0], [0.0001, 0.0001, 0.0002], [0.0, 0.0, 0.0], [-0.0001, 0.0, 0.0001]]}

CC(=O)C[C@H](Cl)C1CC1

{"atoms": ["C", "C", "O", "C", "C", "Cl", "C", "C", "C", "H", "H", "H", "H", "H", "H", "H", "H", "H", "H", "H"],
 "positions": [[-2.411, 4.518, -3.707], [-2.317, 1.823, -2.832], [-4.097, 0.397, -3.017], [0.136, 0.897, -1.656], [-0.318, -0.121, 0.986], [-1.3, 2.476, 2.982], [1.943, -1.381, 2.11], [1.56, -3.246, 4.202], [2.281, -4.161, 1.609], [-2.085, 5.749, -2.086], [-4.232, 4.93, -4.558], [-0.894, 4.873, -5.057], [1.995, 2.822, -1.593], [0.835, -0.656, -2.824], [-1.926, -1.405, 0.953], [3.629, -0.23, 2.18], [2.965, -3.328, 5.676], [-0.359, -3.564, 4.818], [0.844, -5.098, 0.502], [4.177, -4.851, 1.321]],
 "forces": [[-0.0008, 0.0003, -0.0007], [0.0019, 0.007, -0.0015], [0.0025, -0.0011, 0.0012], [0.0482, 0.0492, 0.0031], [0.0056, 0.0063, 0.0006], [-0.0006, -0.0008, 0.0003], [-0.0004, -0.0008, 0.0003], [0.0002, -0.0001, -0.0004], [-0.0004, 0.0003, 0.0], [0.0002, -0.0002, 0.0], [0.0, -0.0001, 0.0001], [-0.0001, -0.0003, 0.0004], [-0.06, -0.0632, -0.0019], [0.004, 0.0033, -0.0002], [-0.0003, -0.0001, -0.0013], [0.0, 0.0004, -0.0002], [0.0, 0.0001, 0.0], [-0.0003, -0.0001, 0.0002], [0.0, 0.0, 0.0001], [0.0002, -0.0001, -0.0001]]}

C/C=N/C(=O)CC(C)=O

{"atoms": ["C", "C", "N", "C", "O", "C", "C", "C", "O", "H", "H", "H", "H", "H", "H", "H", "H", "H"],
 "positions": [[5.493, 0.723, -2.581], [3.237, 1.683, -1.21], [2.539, 0.757, 0.896], [0.426, 1.864, 2.069], [0.372, 4.035, 2.767], [-1.709, 0.029, 2.515], [-3.007, -0.696, 0.061], [-4.914, -2.795, 0.228], [-2.544, 0.391, -1.899], [6.406, -0.772, -1.514], [4.935, 0.015, -4.433], [6.822, 2.265, -2.899], [2.168, 3.216, -2.082], [-3.1, 0.907, 3.756], [-1.002, -1.673, 3.441], [-3.979, -4.526, 0.837], [-6.338, -2.342, 1.646], [-5.694, -3.049, -1.379]],
 "forces": [[0.0001, 0.0, 0.0003], [-0.0001, 0.0004, 0.0], [0.0001, -0.0001, 0.0], [0.0001, 0.0003, 0.0003], [0.0, -0.0003, -0.0003], [0.0003, 0.0004, 0.0], [0.0011, 0.0008, 0.0021], [0.0524, 0.0171, 0.108], [-0.0007, -0.001, 0.0003], [0.0, 0.0001, 0.0], [0.0, -0.0001, -0.0002], [-0.0001, -0.0001, 0.0], [0.0, -0.0002, 0.0], [0.0001, -0.0002, -0.0001], [-0.0001, 0.0001, -0.0003], [0.0006, 0.0003, 0.0014], [0.0011, 0.0001, 0.0012], [-0.055, -0.0177, -0.1129]]}